Geometry and vibrations, computed (gas phase, Å, at the energy minimum)

O[C@@H](C1CCCCC1)[C@@H]1CN[C@H]2CCC[C@H]2C1, C15H27NO:

Frequencies (harmonic, cm-1): 35, 53, 56, 108, 130, 170, 172, 196, 212, 230, 291, 308, 326, 354, 387, 403, 429, 440, 442, 468, 506, 585, 617, 643, 667, 690, 721, 786, 798, 805, 816, 836, 843, 862, 878, 907, 912, 915, 924, 939, 947, 961, 996, 1007, 1028, 1038, 1057, 1060, 1071, 1083, 1089, 1099, 1113, 1126, 1134, 1148, 1159, 1175, 1185, 1215, 1218, 1239, 1248, 1257, 1275, 1282, 1292, 1298, 1306, 1311, 1321, 1327, 1333, 1337, 1342, 1363, 1365, 1368, 1370, 1373, 1379, 1382, 1386, 1390, 1401, 1408, 1416, 1476, 1486, 1490, 1491, 1493, 1493, 1496, 1498, 1501, 1510, 1515, 1535, 2931, 2998, 3000, 3012, 3013, 3016, 3017, 3020, 3030, 3034, 3042, 3051, 3053, 3056, 3060, 3064, 3068, 3069, 3070, 3076, 3082, 3084, 3091, 3107, 3110, 3533, 3581
Zero-point energy: 257.0 kcal/mol
Entropy at 298.15 K (vibrations below 60 cm^-1 counted as 60): 516.8 J/(mol K)
Rotational constants (GHz): 1.249, 0.224, 0.208

44
C15H27NO
O 1.422 -0.516 1.445
C 0.638 -1.013 0.369
C -0.617 -1.644 0.963
C -0.228 -2.726 1.971
C -1.451 -3.391 2.592
C -2.362 -3.975 1.519
C -2.762 -2.904 0.512
C -1.540 -2.229 -0.105
C 0.378 0.088 -0.667
C 1.712 0.585 -1.235
N 2.312 1.541 -0.301
C 1.578 2.806 -0.124
C 2.014 3.929 -1.065
C 1.286 3.638 -2.382
C -0.051 2.996 -1.959
C 0.089 2.628 -0.461
C -0.432 1.253 -0.061
H 1.961 0.213 1.094
H 1.196 -1.814 -0.144
H -1.162 -0.861 1.503
H 0.368 -3.485 1.450
H 0.411 -2.293 2.738
H -2.009 -2.649 3.171
H -1.140 -4.168 3.292
H -3.250 -4.421 1.971
H -1.833 -4.779 0.998
H -3.367 -2.146 1.020
H -3.388 -3.333 -0.273
H -0.980 -2.963 -0.695
H -1.870 -1.451 -0.797
H -0.171 -0.362 -1.496
H 1.570 0.992 -2.241
H 2.399 -0.258 -1.328
H 3.271 1.733 -0.558
H 1.698 3.105 0.919
H 3.098 3.991 -1.171
H 1.671 4.880 -0.651
H 1.871 2.943 -2.985
H 1.146 4.536 -2.982
H -0.279 2.118 -2.564
H -0.879 3.691 -2.095
H -0.452 3.376 0.122
H -0.380 1.180 1.026
H -1.485 1.162 -0.333

C1CC(C2=NNCC2)C1, C7H12N2:

Frequencies (harmonic, cm-1): 54, 101, 141, 197, 253, 366, 416, 509, 569, 656, 711, 783, 792, 855, 878, 912, 939, 946, 960, 968, 1022, 1028, 1044, 1068, 1080, 1138, 1184, 1198, 1208, 1243, 1257, 1259, 1270, 1280, 1284, 1325, 1353, 1414, 1450, 1482, 1485, 1493, 1516, 1520, 1666, 3000, 3031, 3042, 3061, 3066, 3081, 3114, 3118, 3122, 3128, 3144, 3565
Zero-point energy: 116.9 kcal/mol
Entropy at 298.15 K (vibrations below 60 cm^-1 counted as 60): 375.7 J/(mol K)
Rotational constants (GHz): 4.435, 0.983, 0.877

21
C7H12N2
C 1.851 -0.399 -2.142
C 1.116 0.763 -1.440
C 0.099 -0.285 -0.902
C -0.435 -0.087 0.465
N -0.032 -0.763 1.477
N -0.616 -0.221 2.638
C -1.824 0.510 2.222
C -1.402 1.009 0.846
C 1.161 -1.371 -1.160
H 1.485 -0.536 -3.159
H 2.937 -0.374 -2.156
H 1.709 1.164 -0.619
H 0.736 1.580 -2.048
H -0.727 -0.377 -1.612
H -0.794 -0.977 3.282
H -2.685 -0.161 2.128
H -2.057 1.300 2.930
H -0.869 1.962 0.908
H -2.226 1.122 0.145
H 1.755 -1.529 -0.263
H 0.818 -2.330 -1.539

O/N=C(/B(O)O)N1CC[C@@H]2NCC[C@H]21, C7H14BN3O3:

Frequencies (harmonic, cm-1): 45, 66, 88, 121, 145, 166, 211, 221, 245, 258, 330, 367, 385, 394, 447, 507, 524, 545, 575, 612, 621, 678, 683, 723, 800, 810, 841, 907, 925, 935, 936, 973, 981, 998, 1010, 1039, 1074, 1084, 1104, 1151, 1171, 1198, 1203, 1233, 1252, 1257, 1273, 1293, 1304, 1316, 1350, 1366, 1371, 1394, 1398, 1411, 1434, 1468, 1473, 1502, 1505, 1520, 1526, 1642, 2974, 3006, 3050, 3062, 3067, 3070, 3112, 3115, 3131, 3146, 3497, 3773, 3843, 3845
Zero-point energy: 147.4 kcal/mol
Entropy at 298.15 K (vibrations below 60 cm^-1 counted as 60): 473.7 J/(mol K)
Rotational constants (GHz): 1.030, 0.535, 0.389

28
C7H14BN3O3
O -2.921 1.097 1.473
N -3.010 0.217 0.378
C -1.852 -0.122 -0.100
B -2.065 -1.153 -1.288
O -1.040 -1.504 -2.110
O -3.302 -1.663 -1.505
N -0.643 0.345 0.345
C -0.451 1.791 0.680
C 1.049 2.075 0.431
C 1.610 0.687 0.626
N 2.918 0.224 0.200
C 2.714 -1.256 0.131
C 1.172 -1.546 0.115
C 0.626 -0.157 -0.153
H -3.844 1.221 1.702
H -1.346 -2.109 -2.790
H -3.912 -1.278 -0.864
H -1.099 2.408 0.059
H -0.717 1.969 1.718
H 1.431 2.825 1.119
H 1.220 2.414 -0.592
H 1.498 0.420 1.683
H 3.088 0.567 -0.739
H 3.175 -1.717 1.001
H 3.211 -1.650 -0.753
H 0.898 -2.279 -0.637
H 0.836 -1.897 1.092
H 0.753 0.071 -1.220

O/N=C(\B(O)O)N1CC[C@@H]2NCC[C@@H]21, C7H14BN3O3:

Frequencies (harmonic, cm-1): 39, 50, 57, 103, 157, 192, 246, 263, 273, 314, 321, 358, 379, 389, 424, 498, 507, 586, 604, 611, 641, 708, 716, 738, 761, 821, 854, 865, 912, 939, 949, 953, 978, 995, 1021, 1041, 1054, 1058, 1120, 1124, 1148, 1184, 1211, 1222, 1239, 1258, 1290, 1316, 1320, 1330, 1338, 1344, 1360, 1369, 1371, 1388, 1449, 1471, 1474, 1493, 1496, 1510, 1520, 1604, 2974, 3037, 3044, 3064, 3075, 3104, 3110, 3115, 3122, 3125, 3482, 3742, 3842, 3870
Zero-point energy: 147.3 kcal/mol
Entropy at 298.15 K (vibrations below 60 cm^-1 counted as 60): 472.5 J/(mol K)
Rotational constants (GHz): 1.172, 0.494, 0.415

28
C7H14BN3O3
O 1.004 -2.558 -2.641
N 1.220 -1.799 -1.452
C 0.521 -0.703 -1.441
B -0.525 -0.268 -2.565
O -0.994 -1.127 -3.496
O -0.964 1.020 -2.572
N 0.782 0.140 -0.383
C 1.745 -0.284 0.625
C 1.767 0.900 1.580
C 0.311 1.338 1.626
N -0.462 0.627 2.651
C -1.798 0.489 2.068
C -1.569 0.166 0.588
C -0.283 0.942 0.245
H 1.529 -3.340 -2.469
H -0.526 -1.969 -3.439
H -1.566 1.165 -3.306
H 1.421 -1.208 1.122
H 2.703 -0.498 0.155
H 2.385 1.694 1.164
H 2.146 0.648 2.569
H 0.201 2.408 1.800
H -0.068 -0.302 2.761
H -2.317 1.443 2.173
H -2.375 -0.266 2.598
H -2.404 0.441 -0.054
H -1.389 -0.905 0.470
H -0.496 1.806 -0.377

O/N=C(\B(O)O)N1CC[C@@H]2NCC[C@H]21, C7H14BN3O3:

Frequencies (harmonic, cm-1): 38, 58, 75, 94, 130, 165, 214, 225, 232, 308, 318, 342, 369, 404, 434, 460, 510, 542, 599, 601, 621, 652, 712, 733, 755, 814, 860, 876, 882, 927, 940, 973, 979, 1022, 1032, 1057, 1073, 1114, 1121, 1156, 1170, 1188, 1210, 1222, 1237, 1241, 1280, 1289, 1303, 1315, 1334, 1362, 1371, 1385, 1409, 1435, 1438, 1450, 1473, 1504, 1506, 1525, 1532, 1612, 2933, 2976, 3035, 3060, 3067, 3068, 3086, 3109, 3127, 3146, 3551, 3746, 3845, 3871
Zero-point energy: 147.0 kcal/mol
Entropy at 298.15 K (vibrations below 60 cm^-1 counted as 60): 479.8 J/(mol K)
Rotational constants (GHz): 1.281, 0.451, 0.355

28
C7H14BN3O3
O 3.147 -1.749 0.381
N 2.012 -0.890 0.445
C 1.151 -1.149 -0.489
B 1.310 -2.261 -1.622
O 0.227 -2.530 -2.398
O 2.461 -2.935 -1.836
N -0.027 -0.432 -0.410
C -0.688 0.070 -1.654
C -1.320 1.429 -1.265
C -1.469 1.237 0.228
N -1.546 2.312 1.197
C -1.071 1.689 2.471
C -0.303 0.395 2.070
C -0.142 0.620 0.581
H 3.685 -1.419 1.101
H 0.429 -3.227 -3.027
H 3.120 -2.692 -1.174
H 0.031 0.178 -2.465
H -1.444 -0.643 -1.973
H -2.249 1.600 -1.804
H -0.638 2.256 -1.463
H -2.240 0.467 0.395
H -2.487 2.664 1.305
H -1.901 1.449 3.139
H -0.419 2.390 2.990
H 0.637 0.287 2.602
H -0.909 -0.494 2.247
H 0.642 1.376 0.429